Computed conformers of COc1ccc(/C=C/C=N/C(C)(C)C)cc1 (isolated molecules, atoms numbered as in the SMILES, hydrogens last, machine-learned potential, ±0.004 eV)

| conformer | shape | ΔE (eV) |
| --- | --- | --- |
| 1 | C1-O2-C3-C4 180°; C5-C6-C7-C8 1°; C7-C8-C9-N10 180°; C9-N10-C11-C12 -122° | 0.000 |
| 2 | C1-O2-C3-C4 180°; C5-C6-C7-C8 176°; C7-C8-C9-N10 180°; C9-N10-C11-C12 122° | 0.007 |
| 3 | C1-O2-C3-C4 -1°; C5-C6-C7-C8 177°; C7-C8-C9-N10 -179°; C9-N10-C11-C12 59° | 0.041 |
| 4 | C1-O2-C3-C4 0°; C5-C6-C7-C8 176°; C7-C8-C9-N10 -4°; C9-N10-C11-C12 174° | 0.163 |